## Conformers (computed, gas phase, atoms numbered as in the SMILES, hydrogens last, from a machine-learned potential, ±0.4 kJ/mol)

### C=CC[C@H]1O[C@@H]1OC(C)=O

conformer: shape | energy above the lowest (kJ/mol)
1: C1-C2-C3-C4 120°; C2-C3-C4-O5 74°; O5-C6-O7-C8 96°; C6-O7-C8-C9 -177° | 0.00
2: C1-C2-C3-C4 -121°; C2-C3-C4-O5 -43°; O5-C6-O7-C8 93°; C6-O7-C8-C9 -180° | 0.22
3: C1-C2-C3-C4 -116°; C2-C3-C4-O5 -158°; O5-C6-O7-C8 98°; C6-O7-C8-C9 -179° | 0.74
4: C1-C2-C3-C4 117°; C2-C3-C4-O5 -167°; O5-C6-O7-C8 95°; C6-O7-C8-C9 -178° | 1.36
5: C1-C2-C3-C4 -118°; C2-C3-C4-O5 -159°; O5-C6-O7-C8 -165°; C6-O7-C8-C9 -179° | 1.45

### C=CC[C@H]1O[C@H]1OC(F)(F)F

1: C1-C2-C3-C4 -113°; C2-C3-C4-O5 -156°; O5-C6-O7-C8 -89°; C6-O7-C8-F9 61° | 0.00
2: C1-C2-C3-C4 120°; C2-C3-C4-O5 75°; O5-C6-O7-C8 -94°; C6-O7-C8-F9 177° | 0.55
3: C1-C2-C3-C4 114°; C2-C3-C4-O5 -167°; O5-C6-O7-C8 -93°; C6-O7-C8-F9 57° | 1.70
4: C1-C2-C3-C4 -10°; C2-C3-C4-O5 78°; O5-C6-O7-C8 -92°; C6-O7-C8-F9 58° | 1.88
5: C1-C2-C3-C4 -118°; C2-C3-C4-O5 80°; O5-C6-O7-C8 -95°; C6-O7-C8-F9 175° | 2.87

### C=CC[C@H]1O[C@H]1S

1: C1-C2-C3-C4 -116°; C2-C3-C4-O5 -156°; O5-C6-S7-H15 50° | 0.00
2: C1-C2-C3-C4 -114°; C2-C3-C4-O5 -158°; O5-C6-S7-H15 -171° | 0.79
3: C1-C2-C3-C4 119°; C2-C3-C4-O5 73°; O5-C6-S7-H15 -178° | 1.87
4: C1-C2-C3-C4 121°; C2-C3-C4-O5 -161°; O5-C6-S7-H15 139° | 2.83

### C=CC[C@H]1O[C@@H]1S

1: C1-C2-C3-C4 119°; C2-C3-C4-O5 -164°; O5-C6-S7-H15 85° | 0.00
2: C1-C2-C3-C4 120°; C2-C3-C4-O5 74°; O5-C6-S7-H15 -174° | 5.56
3: C1-C2-C3-C4 -122°; C2-C3-C4-O5 -44°; O5-C6-S7-H15 -176° | 5.72
4: C1-C2-C3-C4 7°; C2-C3-C4-O5 -160°; O5-C6-S7-H15 -175° | 6.00
5: C1-C2-C3-C4 -115°; C2-C3-C4-O5 -162°; O5-C6-S7-H15 -168° | 6.25

### C=CC[C@H]1O[C@@H]1S(C)(=O)=O

1: C1-C2-C3-C4 -117°; C2-C3-C4-O5 -39°; O5-C6-S7-C8 62° | 0.00
2: C1-C2-C3-C4 -116°; C2-C3-C4-O5 -158°; O5-C6-S7-C8 64° | 1.33
3: C1-C2-C3-C4 119°; C2-C3-C4-O5 -160°; O5-C6-S7-C8 62° | 2.44
4: C1-C2-C3-C4 -118°; C2-C3-C4-O5 81°; O5-C6-S7-C8 61° | 2.58
5: C1-C2-C3-C4 105°; C2-C3-C4-O5 -56°; O5-C6-S7-C8 63° | 2.85

### C=CC[C@H]1O[C@H]1[N+](=O)[O-]

1: C1-C2-C3-C4 -113°; C2-C3-C4-O5 -155°; O5-C6-N7-O8 -175° | 0.00
2: C1-C2-C3-C4 112°; C2-C3-C4-O5 -154°; O5-C6-N7-O8 -171° | 0.64
3: C1-C2-C3-C4 118°; C2-C3-C4-O5 76°; O5-C6-N7-O8 7° | 0.81
4: C1-C2-C3-C4 13°; C2-C3-C4-O5 -158°; O5-C6-N7-O8 11° | 1.29
5: C1-C2-C3-C4 -12°; C2-C3-C4-O5 81°; O5-C6-N7-O8 7° | 2.45